Calculated conformers (gas phase, atoms numbered as in the SMILES, hydrogens last, ±0.1 kcal/mol):

CN(C)[C@H]1CCC[C@H]1S

| conformer | shape | energy above the lowest (kcal/mol) |
| --- | --- | --- |
| 1 | C1-N2-C4-C5 57°; C7-C8-S9-H24 139° | 0.00 |
| 2 | C1-N2-C4-C5 -180°; C7-C8-S9-H24 -55° | 0.96 |
| 3 | C1-N2-C4-C5 80°; C7-C8-S9-H24 105° | 4.09 |

CN(C)[C@H]1CCC[C@@H]1S

| conformer | shape | energy above the lowest (kcal/mol) |
| --- | --- | --- |
| 1 | C1-N2-C4-C5 55°; C7-C8-S9-H24 65° | 0.00 |
| 2 | C1-N2-C4-C5 -56°; C7-C8-S9-H24 -156° | 0.49 |
| 3 | C1-N2-C4-C5 69°; C7-C8-S9-H24 56° | 1.37 |
| 4 | C1-N2-C4-C5 47°; C7-C8-S9-H24 -178° | 1.44 |
| 5 | C1-N2-C4-C5 166°; C7-C8-S9-H24 -67° | 2.05 |

CN(C)[C@H]1CCC[C@H]1[N+](=O)[O-]

| conformer | shape | energy above the lowest (kcal/mol) |
| --- | --- | --- |
| 1 | C1-N2-C4-C5 176°; C7-C8-N9-O10 -142° | 0.00 |
| 2 | C1-N2-C4-C5 176°; C7-C8-N9-O10 39° | 2.42 |
| 3 | C1-N2-C4-C5 -40°; C7-C8-N9-O10 -144° | 3.25 |
| 4 | C1-N2-C4-C5 -45°; C7-C8-N9-O10 21° | 3.85 |
| 5 | C1-N2-C4-C5 166°; C7-C8-N9-O10 23° | 4.45 |

CN(C)[C@H]1CCC[C@@H]1[N+](=O)[O-]

| conformer | shape | energy above the lowest (kcal/mol) |
| --- | --- | --- |
| 1 | C1-N2-C4-C5 176°; C7-C8-N9-O10 -54° | 0.00 |
| 2 | C1-N2-C4-C5 -66°; C7-C8-N9-O10 -52° | 1.37 |
| 3 | C1-N2-C4-C5 -58°; C7-C8-N9-O10 121° | 1.63 |
| 4 | C1-N2-C4-C5 171°; C7-C8-N9-O10 -30° | 2.76 |

COC(=O)[C@H]1CCC[C@H]1C

| conformer | shape | energy above the lowest (kcal/mol) |
| --- | --- | --- |
| 1 | C1-O2-C3-O4 -1°; O2-C3-C5-C6 148° | 0.00 |
| 2 | C1-O2-C3-O4 -1°; O2-C3-C5-C6 169° | 0.28 |
| 3 | C1-O2-C3-O4 0°; O2-C3-C5-C6 -37° | 1.01 |
| 4 | C1-O2-C3-O4 0°; O2-C3-C5-C6 3° | 1.59 |

COC(=O)[C@H]1CCC[C@H]1C#N

| conformer | shape | energy above the lowest (kcal/mol) |
| --- | --- | --- |
| 1 | C1-O2-C3-O4 -3°; O2-C3-C5-C6 -175° | 0.00 |
| 2 | C1-O2-C3-O4 -4°; O2-C3-C5-C6 149° | 0.02 |
| 3 | C1-O2-C3-O4 5°; O2-C3-C5-C6 -61° | 0.70 |
| 4 | C1-O2-C3-O4 3°; O2-C3-C5-C6 -76° | 1.21 |